**Reaction thermochemistry, computed (isolated molecules, 298.15 K, from a machine-learned potential, ±2 kJ/mol)**

| reaction | type | ΔH (kJ/mol) | Gibbs energy of reaction (kJ/mol) |
| --- | --- | --- | --- |
| CON1C=CC=CC1 + Br → CON1C=CC(Br)CC1 | addition of hydrogen bromide to the C=C bond | -71 | -25 |
| CON1C=CC=CC1 + O → CON1CC=CC(O)C1 | addition of water to the C=C bond | -32 | 16 |